Distorted molecules, computed positions (Å), relaxed positions (Å), forces (meV/Å, ±9) and work on the way back, half of force times distance (meV). Atoms in the order of the SMILES, hydrogens last

# C/C(=C/C1CC1)C(=O)O

atom x y z x0 y0 z0 Fx Fy Fz work
C1 1.060 0.331 -2.319 0.990 0.343 -2.300 -4437 2316 -139 168
C2 0.262 0.489 -0.991 0.237 0.517 -1.010 657 3475 -4453 83
C3 0.276 -0.417 -0.096 0.254 -0.435 -0.059 -44 -3223 4177 107
C4 -0.347 -0.415 1.228 -0.398 -0.462 1.251 -276 -2460 968 76
C5 0.322 -1.170 2.378 0.340 -1.164 2.373 -454 309 -50 -3
C6 -0.874 -1.862 1.750 -0.861 -1.809 1.766 4173 3408 -1042 109
C7 -0.513 1.742 -0.835 -0.520 1.777 -0.828 -2873 2161 3378 60
O8 -1.229 2.078 0.200 -1.172 2.113 0.131 2984 -1224 -4462 218
O9 -0.436 2.595 -1.918 -0.409 2.581 -1.912 2290 -4531 61 63
H10 0.274 0.405 -3.168 0.318 0.379 -3.156 1461 -366 1162 44
H11 1.722 1.145 -2.477 1.723 1.136 -2.438 723 608 -7 -3
H12 1.520 -0.573 -2.303 1.507 -0.614 -2.303 1426 -2549 -209 43
H13 0.831 -1.344 -0.207 0.840 -1.324 -0.287 262 129 -590 26
H14 -0.961 0.379 1.522 -0.992 0.394 1.518 -591 922 138 16
H15 1.268 -1.630 2.139 1.308 -1.582 2.141 218 166 288 9
H16 0.206 -0.714 3.398 0.251 -0.732 3.357 230 -653 -1246 37
H17 -0.640 -2.619 1.081 -0.704 -2.663 1.125 -115 -1450 -785 18
H18 -1.686 -1.794 2.318 -1.779 -1.823 2.332 -3480 -258 1673 177
H19 -0.886 3.351 -1.730 -0.931 3.366 -1.702 -2158 3223 1137 89

Sum of the work: 1335 meV. Energy above the relaxed shape: 1350 meV

# C[S@](=O)[C@H](CN)Cc1ccc(C(F)(F)F)cc1

atom x y z x0 y0 z0 Fx Fy Fz work
C1 2.147 -1.693 -3.068 2.191 -1.719 -3.064 1394 -3377 -736 73
S2 2.874 -1.622 -1.481 2.906 -1.584 -1.422 57 472 2362 80
O3 2.709 -2.960 -0.819 2.772 -2.928 -0.795 20 431 -660 0
C4 1.662 -0.473 -0.636 1.672 -0.489 -0.645 787 -801 754 7
C5 2.125 -0.222 0.856 2.156 -0.236 0.786 1628 -175 -3339 143
N6 1.885 -1.392 1.611 1.907 -1.392 1.639 -2465 5147 4750 39
C7 0.254 -0.988 -0.688 0.244 -1.033 -0.717 845 -1862 -3554 89
C8 -0.649 -0.069 -0.095 -0.739 -0.072 -0.101 -2973 858 715 130
C9 -1.243 0.880 -0.903 -1.242 0.990 -0.852 -649 4143 -549 214
C10 -2.119 1.879 -0.332 -2.132 1.901 -0.296 484 -1636 554 -11
C11 -2.494 1.713 1.033 -2.524 1.752 1.028 -1354 3819 -1932 100
C12 -3.513 2.726 1.668 -3.522 2.693 1.631 1776 -1508 -1142 38
F13 -3.167 2.936 2.990 -3.244 2.961 2.913 -1259 222 -1864 123
F14 -4.699 2.117 1.535 -4.762 2.181 1.607 -325 707 1098 72
F15 -3.605 3.894 0.978 -3.573 3.861 0.982 274 -827 1292 21
C16 -2.055 0.688 1.767 -2.033 0.698 1.791 750 -2377 2130 22
C17 -1.161 -0.222 1.201 -1.143 -0.208 1.228 638 124 389 12
H18 1.977 -0.775 -3.534 2.027 -0.726 -3.478 -244 1492 -563 15
H19 2.972 -2.288 -3.625 2.916 -2.258 -3.668 -1482 1005 501 46
H20 1.275 -2.344 -2.999 1.266 -2.286 -3.006 -62 218 -193 7
H21 1.774 0.391 -1.250 1.759 0.447 -1.206 42 1089 -214 25
H22 1.564 0.564 1.282 1.599 0.612 1.186 -514 1096 243 6
H23 3.201 0.103 0.707 3.210 0.063 0.738 -814 -253 680 12
H24 2.303 -2.126 1.306 2.370 -2.211 1.259 3275 -5875 -2926 428
H25 2.299 -1.222 2.544 2.281 -1.225 2.563 -671 -274 -562 1
H26 -0.062 -1.169 -1.814 -0.035 -1.191 -1.758 604 415 2152 64
H27 0.191 -1.939 -0.221 0.209 -1.993 -0.208 132 -889 449 28
H28 -0.890 1.193 -1.942 -0.940 1.103 -1.886 -390 -1218 1337 102
H29 -2.511 2.707 -0.929 -2.517 2.719 -0.887 215 -414 292 3
H30 -2.373 0.518 2.833 -2.342 0.588 2.820 314 379 -1315 27
H31 -0.748 -0.995 1.835 -0.737 -1.018 1.818 -32 -130 -151 3

Sum of the work: 1918 meV. Energy above the relaxed shape: 1883 meV

# CS(=O)(=O)CC#COc1ccccc1

atom x y z x0 y0 z0 Fx Fy Fz work
C1 2.337 2.335 -0.301 2.324 2.358 -0.304 -630 1006 769 15
S2 3.112 0.767 -0.132 3.102 0.783 -0.130 -1045 -523 193 1
O3 2.437 -0.163 -1.009 2.448 -0.135 -1.017 467 568 329 9
O4 4.529 0.934 -0.182 4.521 0.962 -0.194 202 -10 -53 -1
C5 2.683 0.303 1.559 2.713 0.304 1.555 1289 -16 143 19
C6 1.273 0.126 1.757 1.285 0.119 1.728 3934 433 -145 24
C7 0.118 0.000 1.710 0.091 -0.027 1.726 -6268 -885 35 97
O8 -1.217 -0.191 1.747 -1.199 -0.188 1.752 2225 697 749 23
C9 -1.805 -0.623 0.585 -1.797 -0.641 0.568 452 -611 -1356 19
C10 -3.163 -0.848 0.667 -3.166 -0.837 0.640 -1048 -167 -2334 32
C11 -3.868 -1.264 -0.534 -3.836 -1.279 -0.493 1850 635 2826 83
C12 -3.110 -1.508 -1.653 -3.138 -1.516 -1.674 -2209 -739 -1865 53
C13 -1.760 -1.325 -1.724 -1.765 -1.310 -1.717 1592 834 1434 7
C14 -1.053 -0.856 -0.593 -1.074 -0.867 -0.591 -2569 -473 160 30
H15 1.244 2.252 -0.132 1.259 2.249 -0.125 680 -186 -118 5
H16 2.745 3.113 0.395 2.780 3.058 0.390 -117 -948 -604 26
H17 2.514 2.630 -1.321 2.512 2.663 -1.330 85 167 -407 5
H18 3.280 -0.620 1.683 3.279 -0.619 1.692 -360 307 102 1
H19 3.121 1.076 2.209 3.130 1.068 2.210 -124 -255 -189 0
H20 -3.705 -0.590 1.549 -3.684 -0.647 1.569 -151 -53 518 5
H21 -4.926 -1.417 -0.451 -4.903 -1.437 -0.451 -221 -50 -317 -2
H22 -3.670 -1.847 -2.549 -3.662 -1.860 -2.553 614 215 548 0
H23 -1.198 -1.490 -2.620 -1.215 -1.491 -2.629 13 -170 -356 2
H24 -0.018 -0.711 -0.614 -0.004 -0.711 -0.623 1341 223 -61 10

Sum of the work: 462 meV. Energy above the relaxed shape: 463 meV

# C#CC[C@H](Br)C1CCC1

atom x y z x0 y0 z0 Fx Fy Fz work
C1 -2.471 -2.377 -0.420 -2.440 -2.381 -0.400 1695 2125 -1400 8
C2 -1.811 -1.521 -1.013 -1.812 -1.549 -1.004 -2283 -2944 1700 50
C3 -1.059 -0.553 -1.728 -1.046 -0.532 -1.720 916 1689 1760 31
C4 0.369 -0.374 -1.173 0.368 -0.339 -1.182 -576 181 214 2
Br5 1.434 -1.923 -1.530 1.450 -1.931 -1.546 404 -665 -172 7
C6 0.444 -0.044 0.285 0.417 -0.028 0.288 -2362 -439 634 29
C7 1.704 0.472 0.927 1.744 0.446 0.913 3227 -2458 -685 101
C8 0.937 1.405 1.744 0.928 1.443 1.765 -1506 1681 2485 65
C9 -0.255 1.328 0.749 -0.224 1.306 0.745 2642 -740 -985 51
H10 -2.992 -3.122 0.107 -2.992 -3.121 0.124 -257 -285 208 2
H11 -1.548 0.429 -1.630 -1.560 0.428 -1.629 85 -180 -102 0
H12 -0.962 -0.772 -2.737 -1.005 -0.780 -2.779 -71 -533 -1959 45
H13 0.822 0.399 -1.753 0.859 0.447 -1.752 426 593 -349 22
H14 -0.045 -0.887 0.877 -0.002 -0.862 0.854 763 956 -639 36
H15 2.380 -0.289 1.441 2.355 -0.293 1.422 -938 871 -525 15
H16 2.371 0.944 0.172 2.354 0.964 0.172 -550 40 382 5
H17 0.647 1.006 2.773 0.653 1.010 2.724 373 306 -1386 36
H18 1.361 2.397 1.906 1.344 2.434 1.927 -34 -64 36 -1
H19 -0.132 2.083 -0.041 -0.145 2.063 -0.038 -263 -164 250 4
H20 -1.222 1.264 1.124 -1.246 1.277 1.114 -1691 32 535 18

Sum of the work: 525 meV. Energy above the relaxed shape: 521 meV

# CC(=O)OC(C)C

atom x y z x0 y0 z0 Fx Fy Fz work
C1 2.626 -0.006 -0.903 2.593 0.003 -0.992 -3285 2198 -6893 371
C2 1.224 0.650 -0.700 1.259 0.600 -0.655 5411 -12045 5473 519
O3 0.823 1.615 -1.009 0.872 1.684 -1.014 -4232 11369 -4452 300
O4 0.557 -0.222 0.133 0.541 -0.238 0.113 -1485 -177 -283 16
C5 -0.826 0.217 0.493 -0.778 0.217 0.497 1969 435 1410 50
C6 -1.813 0.016 -0.624 -1.747 -0.035 -0.638 5873 -4096 -1635 310
C7 -1.124 -0.593 1.800 -1.130 -0.548 1.751 -1894 -928 -4600 98
H8 3.129 0.736 -1.615 3.162 0.705 -1.590 -10 -1175 1367 35
H9 3.098 -0.281 -0.083 3.133 -0.236 -0.078 2123 -889 3766 27
H10 2.394 -0.909 -1.540 2.449 -0.924 -1.542 449 738 763 6
H11 -0.651 1.305 0.695 -0.711 1.285 0.700 -722 -795 98 30
H12 -1.411 0.491 -1.511 -1.457 0.526 -1.523 -633 446 -108 23
H13 -2.702 0.249 -0.301 -2.749 0.277 -0.346 -4887 1527 1139 111
H14 -1.763 -1.125 -0.863 -1.772 -1.097 -0.878 -398 1805 367 24
H15 -1.139 -1.692 1.455 -1.147 -1.619 1.550 113 1625 1116 112
H16 -0.451 -0.323 2.505 -0.405 -0.354 2.539 2276 216 2178 86
H17 -2.092 -0.259 2.120 -2.115 -0.246 2.103 -669 -255 294 4

Sum of the work: 2120 meV. Energy above the relaxed shape: 1979 meV